# Conformers (calculated, isolated molecules, atoms numbered as in the SMILES, hydrogens last, machine-learned potential, ±0.1 kcal/mol)

## Nc1ccc([C@H]2CC[C@H](CCl)C2=O)cc1

conformer	shape	relative energy (kcal/mol)
1	H16-N1-C2-C3 28°; C4-C5-C6-C7 180°; C8-C9-C10-Cl11 -58°	0.00
2	H16-N1-C2-C3 -27°; C4-C5-C6-C7 -67°; C8-C9-C10-Cl11 65°	0.05
3	H16-N1-C2-C3 156°; C4-C5-C6-C7 -1°; C8-C9-C10-Cl11 -53°	0.74
4	H16-N1-C2-C3 -157°; C4-C5-C6-C7 -177°; C8-C9-C10-Cl11 69°	1.14
5	H16-N1-C2-C3 26°; C4-C5-C6-C7 -118°; C8-C9-C10-Cl11 70°	1.76

## O=C(O)[C@H](CO)c1ccco1

conformer	shape	relative energy (kcal/mol)
1	O1-C2-O3-H12 2°; O1-C2-C4-C5 11°; C2-C4-C5-O6 -65°; C4-C5-O6-H16 63°; C2-C4-C7-C8 -140°; hydrogen bond O6-H···O1 2.16 Å	0.00
2	O1-C2-O3-H12 175°; O1-C2-C4-C5 -6°; C2-C4-C5-O6 -61°; C4-C5-O6-H16 69°; C2-C4-C7-C8 104°; hydrogen bond O6-H···O1 2.19 Å	0.16
3	O1-C2-O3-H12 2°; O1-C2-C4-C5 -69°; C2-C4-C5-O6 -56°; C4-C5-O6-H16 -59°; C2-C4-C7-C8 -101°	0.81
4	O1-C2-O3-H12 178°; O1-C2-C4-C5 -146°; C2-C4-C5-O6 -59°; C4-C5-O6-H16 -70°; C2-C4-C7-C8 -62°; hydrogen bond O3-H···O6 1.78 Å	0.84
5	O1-C2-O3-H12 0°; O1-C2-C4-C5 55°; C2-C4-C5-O6 171°; C4-C5-O6-H16 53°; C2-C4-C7-C8 19°	1.09

19
O=C(O)[C@H](CO)c1ccco1 conformer 1, 0.00 kcal/mol
O 2.197 -0.464 1.592
C 1.762 -0.573 0.473
O 2.010 -1.638 -0.303
C 0.893 0.454 -0.221
C 0.870 1.758 0.584
O 0.256 1.623 1.840
C -0.462 -0.109 -0.482
C -1.311 -0.018 -1.536
C -2.486 -0.749 -1.167
C -2.251 -1.232 0.076
O -1.021 -0.851 0.512
H 2.540 -2.249 0.226
H 1.349 0.656 -1.193
H 0.291 2.494 0.030
H 1.896 2.126 0.681
H 0.793 1.001 2.341
H -1.123 0.502 -2.458
H -3.377 -0.897 -1.750
H -2.824 -1.832 0.757

19
O=C(O)[C@H](CO)c1ccco1 conformer 2, 0.16 kcal/mol
O -0.913 -0.238 2.764
C -0.329 0.391 1.923
O 0.791 1.063 2.226
C -0.808 0.498 0.475
C -2.018 -0.406 0.257
O -1.731 -1.766 0.493
C 0.300 0.230 -0.486
C 0.647 -0.820 -1.266
C 1.863 -0.445 -1.928
C 2.170 0.797 -1.493
O 1.225 1.237 -0.609
H 1.169 1.450 1.425
H -1.128 1.537 0.335
H -2.336 -0.326 -0.781
H -2.830 -0.060 0.897
H -1.580 -1.847 1.440
H 0.109 -1.748 -1.335
H 2.429 -1.029 -2.632
H 2.969 1.482 -1.705

19
O=C(O)[C@H](CO)c1ccco1 conformer 3, 0.81 kcal/mol
O 2.080 -1.561 -1.811
C 1.368 -1.215 -0.906
O 1.392 -1.781 0.310
C 0.366 -0.081 -1.027
C 1.156 1.232 -1.138
O 2.047 1.421 -0.062
C -0.673 -0.041 0.038
C -1.968 -0.440 0.073
C -2.457 -0.123 1.383
C -1.423 0.449 2.041
O -0.323 0.512 1.238
H 2.085 -2.453 0.281
H -0.144 -0.238 -1.978
H 0.447 2.059 -1.226
H 1.767 1.194 -2.036
H 1.531 1.422 0.749
H -2.506 -0.905 -0.733
H -3.442 -0.298 1.775
H -1.304 0.848 3.030

19
O=C(O)[C@H](CO)c1ccco1 conformer 4, 0.84 kcal/mol
O -0.934 -2.814 -0.094
C -0.118 -2.042 0.326
O 0.341 -2.112 1.580
C 0.426 -0.897 -0.538
C 1.887 -0.551 -0.257
O 2.110 -0.155 1.095
C -0.483 0.287 -0.407
C -1.786 0.483 -0.722
C -2.101 1.825 -0.334
C -0.969 2.346 0.190
O 0.037 1.423 0.158
H 1.013 -1.417 1.713
H 0.359 -1.264 -1.563
H 2.505 -1.432 -0.415
H 2.218 0.231 -0.941
H 1.692 0.705 1.206
H -2.438 -0.248 -1.167
H -3.045 2.330 -0.435
H -0.714 3.302 0.605

## Cl[C@H]1CCCc2ccccc2NC1

conformer	shape	relative energy (kcal/mol)
1	differs in other angles	0.00
2	differs in other angles	0.95
3	differs in other angles	0.99
4	differs in other angles	2.44
5	differs in other angles	5.33

## C=C[C@H]1CCC[C@](O)(F)CC1

conformer	shape	relative energy (kcal/mol)
1	C1-C2-C3-C4 115°; C6-C7-O8-H22 -178°	0.00
2	C1-C2-C3-C4 -121°; C6-C7-O8-H22 -178°	0.42
3	C1-C2-C3-C4 -3°; C6-C7-O8-H22 -178°	0.49
4	C1-C2-C3-C4 -126°; C6-C7-O8-H22 -48°	1.06
5	C1-C2-C3-C4 119°; C6-C7-O8-H22 -51°	1.43

## C[C@]1(CCC[C@@H]2CCCS2)O[C@H]1OC(F)(F)F

conformer	shape	relative energy (kcal/mol)
1	C1-C2-C3-C4 59°; C2-C3-C4-C5 64°; C3-C4-C5-C6 71°; C4-C5-C6-C7 -177°; O11-C12-O13-C14 -96°	0.00
2	C1-C2-C3-C4 73°; C2-C3-C4-C5 179°; C3-C4-C5-C6 -61°; C4-C5-C6-C7 -60°; O11-C12-O13-C14 -91°	0.19
3	C1-C2-C3-C4 -66°; C2-C3-C4-C5 -176°; C3-C4-C5-C6 -178°; C4-C5-C6-C7 -66°; O11-C12-O13-C14 -90°	0.54
4	C1-C2-C3-C4 -56°; C2-C3-C4-C5 -58°; C3-C4-C5-C6 -58°; C4-C5-C6-C7 -60°; O11-C12-O13-C14 -93°	0.68
5	C1-C2-C3-C4 75°; C2-C3-C4-C5 -179°; C3-C4-C5-C6 176°; C4-C5-C6-C7 58°; O11-C12-O13-C14 -92°	0.91

## C[C@]1(CCC[C@@H]2CCCS2)O[C@@H]1OC(F)(F)F

conformer	shape	relative energy (kcal/mol)
1	C1-C2-C3-C4 65°; C2-C3-C4-C5 178°; C3-C4-C5-C6 -178°; C4-C5-C6-C7 -178°; O11-C12-O13-C14 93°	0.00
2	C1-C2-C3-C4 -67°; C2-C3-C4-C5 -176°; C3-C4-C5-C6 179°; C4-C5-C6-C7 -178°; O11-C12-O13-C14 -173°	0.20
3	C1-C2-C3-C4 54°; C2-C3-C4-C5 57°; C3-C4-C5-C6 60°; C4-C5-C6-C7 179°; O11-C12-O13-C14 -170°	0.22
4	C1-C2-C3-C4 66°; C2-C3-C4-C5 174°; C3-C4-C5-C6 62°; C4-C5-C6-C7 177°; O11-C12-O13-C14 -170°	0.45
5	C1-C2-C3-C4 69°; C2-C3-C4-C5 -179°; C3-C4-C5-C6 -176°; C4-C5-C6-C7 -177°; O11-C12-O13-C14 -170°	0.67